Reaction energies, computed (gas phase, 298.15 K, from a machine-learned potential, ±3 kJ/mol)

reaction	ΔH (kJ/mol)
NCC(O)c1nnns1 ⇌ NCC(=O)c1nnns1 + hydrogen ([H][H])	83.5
CC(=O)c1nnns1 + methylamine (CN) ⇌ NCC(=O)c1nnns1 + methane (C)	-17.4
Cc1nnns1 + NCC=O ⇌ NCC(=O)c1nnns1 + methane (C)	-21.9
NCC(=NO)c1nnns1 + water (O) ⇌ NCC(=O)c1nnns1 + hydroxylamine (NO)	53.2
CN=C(CN)c1nnns1 + water (O) ⇌ NCC(=O)c1nnns1 + methylamine (CN)	13.2
NC(Cl)C(=O)c1nnns1 + hydrogen chloride (Cl) ⇌ NCC(=O)c1nnns1 + chlorine (ClCl)	129.9
NCC(O)(O)c1nnns1 ⇌ NCC(=O)c1nnns1 + water (O)	37.4
COC(O)(CN)c1nnns1 ⇌ NCC(=O)c1nnns1 + methanol (CO)	58.2